## Reaction thermochemistry, computed (gas phase, 298.15 K, from a machine-learned potential, ±3 kJ/mol)

reaction	ΔH (kJ/mol)	Gibbs energy of reaction (kJ/mol)
CC(=O)CC1NC1C(C)(C)C + chlorine (ClCl) → CC(=O)CC1(Cl)NC1C(C)(C)C + hydrogen chloride (Cl)	-118	-112
CC(=O)CC1NC1C(C)(C)C + hydrogen ([H][H]) → CC(O)CC1NC1C(C)(C)C	-58	-19
CC(=O)CC1NC1NC(C)=O + methane (C) → CC(=O)NC1NC1C + acetone (CC(C)=O)	13	-1
CC(=O)NC1NC1C + methane (C) → ethane (CC) + CC1NC1NC=O	37	37
CC(=O)NC1NC1C + chlorine (ClCl) → CC(=O)NC1NC1CCl + hydrogen chloride (Cl)	-115	-113
CC(=O)NC1NC1c1cccs1 + nitric acid (O[N+](=O)[O-]) → CC(=O)NC1NC1c1cc([N+](=O)[O-])cs1 + water (O)	-114	-111
CC(=O)NC1NC1c1cccs1 + water (O) → acetic acid (CC(=O)O) + NC1NC1c1cccs1	20	12
CC(=O)OC1NC1F + water (O) → acetic acid (CC(=O)O) + OC1NC1F	2	-3
CC(=O)OC1NC1F + chlorine (ClCl) → O=C(CCl)OC1NC1F + hydrogen chloride (Cl)	-92	-89
CC(C)(C)C1NC1[N+](=O)[O-] + chlorine (ClCl) → CC(C)(CCl)C1NC1[N+](=O)[O-] + hydrogen chloride (Cl)	-118	-116
CC(C)(C)C1NC1[N+](=O)[O-] + chlorine (ClCl) → CC(C)(C)C1(Cl)NC1[N+](=O)[O-] + hydrogen chloride (Cl)	-109	-105